Computed electron affinities of radicals (isolated molecules, 298.15 K, ±2 kJ/mol):

radical: anion, electron affinity (kJ/mol)
- [CH2]C(=O)CC=CB(O)O: [CH2-]C(=O)CC=CB(O)O, 200
- CC(=O)[CH]C=CB(O)O: CC(=O)[CH-]C=CB(O)O, 228
- CC(=O)CC=CB([O])O: CC(=O)CC=CB([O-])O, 331